Interaction energies, calculated (gas phase, molecules kept rigid in the shapes that they have in contact, zero with the same shapes far apart, machine-learned potential, ±0.1 kcal/mol):

**CS[P@@H]C[SiH3] and Cc1ccccc1, P···C**

distance (Å): interaction energy (kcal/mol)
3.28: -3.0
3.48: -5.3
3.68: -5.8
3.88: -5.5
4.08: -4.9
4.38: -3.8
4.68: -2.8
5.18: -1.7
5.68: -1.1
6.68: -0.4
7.68: -0.2
9.68: -0.1

**N[C@@H]1CN1C=O and CS, C···S**

3.13: -2.9
3.33: -4.8
3.53: -5.2
3.73: -4.9
3.93: -4.4
4.23: -3.5
4.53: -2.7
5.03: -1.7
5.53: -1.1
6.53: -0.5
7.53: -0.2
9.53: -0.1

**CSC(C)=S and NC=O, S···H**

2.10: -3.8
2.30: -6.3
2.50: -6.9
2.70: -6.6
2.90: -5.8
3.20: -4.6
3.50: -3.5
4.00: -2.2
4.50: -1.4
5.50: -0.6
6.50: -0.3
8.50: -0.1

**NCCC(=O)Br and NC=O, H···O**

1.71: -2.1
1.91: -5.1
2.11: -5.7
2.31: -5.4
2.51: -4.7
2.81: -3.6
3.11: -2.7
3.61: -1.6
4.11: -1.0
5.11: -0.5
6.11: -0.2
8.11: -0.1

**CCC=C=O and Br, C···Br**

3.35: -1.6
3.55: -3.1
3.75: -3.4
3.95: -3.2
4.15: -2.8
4.45: -2.1
4.75: -1.5
5.25: -0.9
5.75: -0.5
6.75: -0.2
7.75: -0.1
9.75: 0.0

**O=CCCCS and C#N, O···H**

1.62: -2.4
1.82: -5.3
2.02: -5.9
2.22: -5.6
2.42: -4.9
2.72: -3.9
3.02: -3.0
3.52: -2.0
4.02: -1.4
5.02: -0.7
6.02: -0.4
8.02: -0.2